## Calculated conformers (gas phase, atoms numbered as in the SMILES, hydrogens last, machine-learned potential, ±0.4 kJ/mol)

### C=C(C)/C=C/N(C)Cc1cccs1

conformer: shape | relative energy (kJ/mol)
- 1: C1-C2-C4-C5 179°; C4-C5-N6-C7 -8°; C5-N6-C8-C9 82°; N6-C8-C9-C10 114° | 0.00
- 2: C1-C2-C4-C5 -180°; C4-C5-N6-C7 7°; C5-N6-C8-C9 -82°; N6-C8-C9-C10 32° | 2.61

### C=C(C)CN(C)/C=C\C(C)=O

- 1: C1-C2-C4-N5 -6°; C2-C4-N5-C6 -77°; C4-N5-C7-C8 176°; C7-C8-C9-C10 170° | 0.00
- 2: C1-C2-C4-N5 -124°; C2-C4-N5-C6 63°; C4-N5-C7-C8 -174°; C7-C8-C9-C10 -170° | 0.01
- 3: C1-C2-C4-N5 -6°; C2-C4-N5-C6 -77°; C4-N5-C7-C8 177°; C7-C8-C9-C10 172° | 1.46
- 4: C1-C2-C4-N5 -132°; C2-C4-N5-C6 -105°; C4-N5-C7-C8 19°; C7-C8-C9-C10 -166° | 7.71
- 5: C1-C2-C4-N5 119°; C2-C4-N5-C6 -69°; C4-N5-C7-C8 -173°; C7-C8-C9-C10 29° | 15.95